Conformers, calculated (isolated molecules, atoms numbered as in the SMILES, hydrogens last, machine-learned potential, ±0.4 kJ/mol)

C=C(/C=C/Oc1ccccc1)OC(C)=O

conformer: shape | ΔE (kJ/mol)
- 1: C1-C2-C3-C4 -178°; C3-C4-O5-C6 148°; C4-O5-C6-C7 -30°; C1-C2-O12-C13 -104°; C2-O12-C13-C14 -179° | 0.00
- 2: C1-C2-C3-C4 -176°; C3-C4-O5-C6 5°; C4-O5-C6-C7 -103°; C1-C2-O12-C13 -96°; C2-O12-C13-C14 -179° | 3.93
- 3: C1-C2-C3-C4 -180°; C3-C4-O5-C6 -154°; C4-O5-C6-C7 -152°; C1-C2-O12-C13 51°; C2-O12-C13-C14 179° | 3.98
- 4: C1-C2-C3-C4 -177°; C3-C4-O5-C6 1°; C4-O5-C6-C7 -97°; C1-C2-O12-C13 -95°; C2-O12-C13-C14 -178° | 4.09

CC(=O)COc1cccc(CO)c1

- 1: C1-C2-C4-O5 -26°; C2-C4-O5-C6 -73°; C4-O5-C6-C7 180°; C9-C10-C11-O12 -33°; C10-C11-O12-H24 -59° | 0.00
- 2: C1-C2-C4-O5 26°; C2-C4-O5-C6 72°; C4-O5-C6-C7 179°; C9-C10-C11-O12 -33°; C10-C11-O12-H24 -59° | 0.05
- 3: C1-C2-C4-O5 -1°; C2-C4-O5-C6 180°; C4-O5-C6-C7 -180°; C9-C10-C11-O12 -135°; C10-C11-O12-H24 58° | 1.03
- 4: C1-C2-C4-O5 -6°; C2-C4-O5-C6 178°; C4-O5-C6-C7 -180°; C9-C10-C11-O12 158°; C10-C11-O12-H24 172° | 4.24
- 5: C1-C2-C4-O5 175°; C2-C4-O5-C6 -72°; C4-O5-C6-C7 179°; C9-C10-C11-O12 -144°; C10-C11-O12-H24 57° | 4.64

CC(=O)/C=C/[C@H](C=O)C(=O)O

- 1: C1-C2-C4-C5 1°; C4-C5-C6-C7 -116°; C5-C6-C7-O8 -2°; C5-C6-C9-O10 12°; C6-C9-O11-H19 -178° | 0.00
- 2: C1-C2-C4-C5 -2°; C4-C5-C6-C7 -126°; C5-C6-C7-O8 2°; C5-C6-C9-O10 -170°; C6-C9-O11-H19 178° | 1.38
- 3: C1-C2-C4-C5 179°; C4-C5-C6-C7 -115°; C5-C6-C7-O8 108°; C5-C6-C9-O10 70°; C6-C9-O11-H19 179° | 3.28
- 4: C1-C2-C4-C5 1°; C4-C5-C6-C7 136°; C5-C6-C7-O8 26°; C5-C6-C9-O10 98°; C6-C9-O11-H19 178° | 4.47

CC(=O)/C=C\[C@H](C=O)C(=O)O

- 1: C1-C2-C4-C5 155°; C4-C5-C6-C7 -149°; C5-C6-C7-O8 9°; C5-C6-C9-O10 105°; C6-C9-O11-H19 -1°; hydrogen bond O11-H···O3 1.72 Å | 0.00
- 2: C1-C2-C4-C5 -168°; C4-C5-C6-C7 -66°; C5-C6-C7-O8 -171°; C5-C6-C9-O10 -14°; C6-C9-O11-H19 -12°; hydrogen bond O11-H···O8 1.81 Å | 5.64
- 3: C1-C2-C4-C5 -176°; C4-C5-C6-C7 -65°; C5-C6-C7-O8 -30°; C5-C6-C9-O10 1°; C6-C9-O11-H19 -179° | 7.94
- 4: C1-C2-C4-C5 164°; C4-C5-C6-C7 61°; C5-C6-C7-O8 -173°; C5-C6-C9-O10 -17°; C6-C9-O11-H19 -12°; hydrogen bond O11-H···O8 1.78 Å | 9.64
- 5: C1-C2-C4-C5 -140°; C4-C5-C6-C7 41°; C5-C6-C7-O8 7°; C5-C6-C9-O10 -122°; C6-C9-O11-H19 3°; hydrogen bond O11-H···O3 1.67 Å | 11.65

Nc1cc(CC[C@H]2CCc3cnccc32)cnc1F

- 1: H20-N1-C2-C3 -162°; C3-C4-C5-C6 -107°; C4-C5-C6-C7 61°; C5-C6-C7-C8 62° | 0.00
- 2: H20-N1-C2-C3 -28°; C3-C4-C5-C6 71°; C4-C5-C6-C7 60°; C5-C6-C7-C8 71° | 0.82
- 3: H20-N1-C2-C3 -161°; C3-C4-C5-C6 -90°; C4-C5-C6-C7 177°; C5-C6-C7-C8 61° | 1.10
- 4: H20-N1-C2-C3 -29°; C3-C4-C5-C6 -101°; C4-C5-C6-C7 61°; C5-C6-C7-C8 71° | 1.94
- 5: H20-N1-C2-C3 30°; C3-C4-C5-C6 -82°; C4-C5-C6-C7 179°; C5-C6-C7-C8 72° | 3.10

C=C[C@H](C=O)C[C@H](C=C)CN

- 1: C1-C2-C3-C4 -108°; C2-C3-C4-O5 -123°; C2-C3-C6-C7 -65°; C3-C6-C7-C8 -63°; C6-C7-C8-C9 121° | 0.00
- 2: C1-C2-C3-C4 -106°; C2-C3-C4-O5 -108°; C2-C3-C6-C7 -150°; C3-C6-C7-C8 65°; C6-C7-C8-C9 10°; hydrogen bond N11-H···O5 2.15 Å | 0.70
- 3: C1-C2-C3-C4 27°; C2-C3-C4-O5 -114°; C2-C3-C6-C7 -174°; C3-C6-C7-C8 175°; C6-C7-C8-C9 -5° | 2.75
- 4: C1-C2-C3-C4 -111°; C2-C3-C4-O5 -108°; C2-C3-C6-C7 -178°; C3-C6-C7-C8 176°; C6-C7-C8-C9 -133° | 3.04
- 5: C1-C2-C3-C4 -111°; C2-C3-C4-O5 102°; C2-C3-C6-C7 -171°; C3-C6-C7-C8 -71°; C6-C7-C8-C9 124° | 4.96